Calculated positions (Å), relaxed molecules. Atoms in no particular order

atom x y z
H1 0.947 0.581 -1.491
Si2 0.191 2.611 0.552
H3 2.004 2.861 -1.136
H4 1.312 4.113 2.173
O5 -2.353 -1.336 0.273
S6 -1.604 -2.552 0.149
H7 0.414 3.074 -1.881
H8 -0.485 0.225 1.205
H9 -1.456 4.433 0.879
H10 2.102 -2.847 -1.639
O11 -1.783 -3.609 1.103
H12 2.234 2.622 1.958
C13 1.904 -3.587 -0.879
H14 -2.130 3.143 -0.123
C15 0.483 0.096 -0.642
H16 0.300 -1.659 1.141
C17 0.166 -2.132 0.163
C18 -1.850 -3.191 -1.476
H19 0.784 2.627 2.959
H20 2.474 -4.503 -0.893
H21 -2.018 2.934 1.621
C22 0.033 0.763 0.420
C23 -1.510 3.351 0.749
C24 1.008 3.281 -0.990
H25 -2.901 -3.466 -1.522
H26 -1.217 -4.062 -1.616
C27 1.227 3.032 2.048
C28 0.988 -3.379 0.064
H29 -1.622 -2.410 -2.196
H30 0.783 -4.119 0.827
H31 1.116 4.365 -0.912
O32 0.459 -1.259 -0.887

Bonds of each atom but hydrogen, with their lengths:
Si2: C22 1.859, C23 1.865, C24 1.869, C27 1.868
O5: S6 1.434
S6: O5 1.434, O11 1.435, C17 1.819, C18 1.763
O11: S6 1.435
C13: H10 1.079, H20 1.079, C28 1.331
C15: H1 1.082, C22 1.332, O32 1.377
C17: S6 1.819, H16 1.095, C28 1.497, O32 1.397
C18: S6 1.763, H25 1.087, H26 1.086, H29 1.086
C22: Si2 1.859, H8 1.084, C15 1.332
C23: Si2 1.865, H9 1.091, H14 1.090, H21 1.092
C24: Si2 1.869, H3 1.091, H7 1.091, H31 1.092
C27: Si2 1.868, H4 1.092, H12 1.091, H19 1.091
C28: C13 1.331, C17 1.497, H30 1.082
O32: C15 1.377, C17 1.397

Double bonds: O5=S6, S6=O11, C13=C28, C15=C22

SMILES: C=C[C@@H](O/C=C/[Si](C)(C)C)S(C)(=O)=O

Atoms in the order of the SMILES: C13, C28, C17, O32, C15, C22, Si2, C23, C27, C24, S6, C18, O5, O11

atom x y z
H1 4.165 3.832 -0.568
O2 3.589 3.735 0.192
H3 -4.437 -3.149 -0.094
C4 3.226 2.370 0.304
H5 4.110 1.739 0.434
C6 -1.937 -1.130 0.252
H7 -3.952 -0.803 0.744
H8 -4.030 -3.193 1.606
H9 0.732 -1.121 -0.334
C10 0.830 -0.045 -0.402
H11 3.002 2.014 -1.796
H12 1.530 2.523 -0.989
C13 -2.555 -3.922 0.333
N14 -1.692 -4.656 0.107
C15 2.407 1.886 -0.887
C16 -0.344 0.754 -0.112
H17 -0.228 1.830 -0.128
C18 -1.569 0.270 0.185
H19 2.631 2.294 1.213
C20 2.036 0.443 -0.745
C21 -3.627 -2.969 0.616
H22 -1.179 -1.877 0.052
C23 -3.179 -1.536 0.543
H24 -2.362 0.981 0.389
H25 2.833 -0.272 -0.915

Bonds of each atom but hydrogen, with their lengths:
O2: H1 0.959, C4 1.417
C4: O2 1.417, H5 1.094, C15 1.524, H19 1.089
C6: C18 1.449, H22 1.083, C23 1.339
C10: H9 1.083, C16 1.449, C20 1.345
C13: N14 1.155, C21 1.462
N14: C13 1.155
C15: C4 1.524, H11 1.094, H12 1.089, C20 1.497
C16: C10 1.449, H17 1.082, C18 1.350
C18: C6 1.449, C16 1.350, H24 1.084
C20: C10 1.345, C15 1.497, H25 1.084
C21: H3 1.092, H8 1.092, C13 1.462, C23 1.503
C23: C6 1.339, H7 1.084, C21 1.503

Double bonds: C6=C23, C10=C20, C16=C18
Triple bond: C13#N14

SMILES: N#CC/C=C/C=C\C=C/CCO

Atoms in the order of the SMILES: N14, C13, C21, C23, C6, C18, C16, C10, C20, C15, C4, O2